Geometry (calculated, gas phase, Å, at the energy minimum):

20
C5H6N8O
N -2.821 2.983 -2.370
H 1.488 -0.179 3.208
H 1.730 -2.292 3.998
N 1.463 -1.382 0.461
N -2.166 2.874 -4.445
N -0.133 0.137 0.735
H -0.181 -0.719 3.269
H 0.608 -2.945 3.025
C 0.663 -0.703 1.340
H 2.116 -2.093 0.743
N -2.991 3.403 -3.664
N -1.304 1.490 -1.332
O -1.347 2.013 -3.675
N 1.339 -2.248 3.069
C -1.824 2.153 -2.444
C 0.789 -0.917 2.812
C 0.174 -0.000 -0.600
C 1.162 -0.942 -0.789
H 1.630 -1.309 -1.683
N -0.395 0.678 -1.660

Structure: NCc1nc(/N=N/c2nnno2)c[nH]1